Geometry, calculated (gas phase, Å, at the energy minimum)

14
C5H5NO3
C 2.759 -0.217 0.655
O 1.163 0.321 -1.372
H -3.996 0.209 -0.491
H 3.091 0.768 0.342
H 3.065 -0.952 -0.085
H -1.697 0.542 -2.024
H 3.153 -0.466 1.632
C -2.963 0.112 -0.204
O -1.298 -0.257 1.107
C -1.796 0.282 -0.988
O 1.333 -0.233 0.805
C -0.797 0.036 -0.104
N -2.680 -0.206 1.035
C 0.664 0.060 -0.307

Structure: COC(=O)c1ccno1

26
C12H10N2O2
C -0.621 0.862 -1.917
C 2.855 -1.440 1.994
H 3.415 1.368 3.543
N 0.451 -1.790 1.814
N -4.540 1.967 -4.506
C -1.516 1.380 -2.838
H 2.837 -0.150 4.268
C -2.862 1.013 -2.776
H 2.708 -2.055 2.886
H 1.928 0.173 -0.372
H 0.420 1.147 -1.967
C -3.791 1.542 -3.732
O 3.494 -0.224 2.305
C 1.528 -1.220 1.337
C -3.305 0.130 -1.789
H 1.820 0.722 3.102
C 1.238 -0.415 0.204
O -0.592 -1.383 0.987
H 3.521 -1.966 1.312
C -1.057 -0.022 -0.926
C -0.104 -0.561 0.037
H -2.742 -1.067 -0.104
H -4.347 -0.149 -1.750
C 2.848 0.460 3.362
C -2.405 -0.383 -0.869
H -1.182 2.063 -3.604

Structure: COCc1cc(-c2ccc(C#N)cc2)on1

28
C12H13NO2
H 0.635 1.895 -3.410
O -3.326 0.128 3.169
C 0.187 -0.056 0.743
C -2.005 0.191 3.658
C -0.875 0.566 1.323
H -0.492 1.617 -1.247
H -3.072 -1.591 2.025
H 2.372 -0.107 -5.092
C 0.380 1.020 -1.476
C 1.016 1.174 -2.699
N -0.092 -1.004 2.746
C 2.144 0.418 -3.024
C -3.701 -1.191 2.823
H 2.370 -1.370 -0.139
H 3.495 -1.087 -2.312
C 2.617 -0.496 -2.083
H -1.488 1.354 0.927
H -4.731 -1.147 2.482
H -1.846 -0.525 4.470
H -1.876 1.199 4.049
C 1.988 -0.659 -0.857
C 0.859 0.100 -0.542
H 3.875 0.336 -4.292
C 2.814 0.569 -4.359
O 0.672 -0.994 1.581
H -3.633 -1.853 3.690
H 2.709 1.584 -4.738
C -0.997 -0.072 2.584

Structure: COCc1cc(-c2ccc(C)cc2)on1

27
C11H12N2O2
H 0.542 -2.610 -5.250
N 1.683 1.117 1.853
H 2.262 -1.128 -1.182
H -1.749 0.348 -1.406
C 0.064 2.336 3.199
O 1.701 0.405 0.654
H -1.432 1.281 0.808
C -0.092 -1.673 -3.564
C 0.450 1.531 1.998
H 1.936 -2.330 -3.303
O -1.017 1.758 3.898
C -0.939 -0.241 -1.813
H -1.535 0.181 5.045
H -2.078 -0.853 -3.519
C 1.128 -1.742 -2.888
C -1.126 -0.914 -3.008
C -0.380 1.105 0.929
C 0.281 -0.307 -1.136
H -1.022 -2.038 -5.332
N -0.295 -2.395 -4.735
C 1.312 -1.067 -1.692
H 0.149 0.714 5.256
H -0.319 -0.200 3.806
C -0.652 0.547 4.531
H 0.941 2.447 3.844
H -0.273 3.323 2.890
C 0.462 0.404 0.120

Structure: COCc1cc(-c2ccc(N)cc2)on1

18
C6H7NO4
H 2.674 -0.176 0.739
H 2.213 -1.707 -2.440
C 2.161 -0.975 -1.641
N 0.644 1.311 0.709
C -0.782 -0.427 0.507
H -1.166 -1.426 0.414
H 3.116 -0.447 -1.566
O -3.726 0.063 0.293
H 1.376 -0.249 -1.866
H 1.785 -1.484 1.544
C 1.804 -0.836 0.670
C -2.934 0.960 0.416
C 0.564 0.004 0.637
O -0.655 1.787 0.643
O -3.259 2.257 0.474
H -4.220 2.300 0.396
C -1.482 0.733 0.520
O 1.887 -1.687 -0.449

Structure: COCc1cc(C(=O)O)on1